Reaction enthalpies from bond strengths (computed, gas phase, 298.15 K, bond dissociation enthalpies in kcal/mol, machine-learned potential, ±0.5 kcal/mol)

C=C(C)C=CP + chlorine (ClCl) → hydrogen chloride (Cl) + C=C(C=CP)CCl; broken H-C in C=C(C)C=CP 90.9, Cl-Cl in chlorine (ClCl) 57.8; formed H-Cl in hydrogen chloride (Cl) 103.0, C-Cl in C=C(C=CP)CCl 72.2; ΔH 148.7 - 175.2 = -26.5 kcal/mol

CC#CC=CP + chlorine (ClCl) → CC#CCl + PC=CCl; broken C-C in CC#CC=CP 136.9, Cl-Cl in chlorine (ClCl) 57.8; formed C-Cl in CC#CCl 109.7, C-Cl in PC=CCl 94.0; ΔH 194.7 - 203.7 = -9.0 kcal/mol

CC(C)(C)C=CP + hydrogen chloride (Cl) → CC(C)(C=CP)CCl + hydrogen ([H][H]); broken C-H in CC(C)(C)C=CP 102.7, Cl-H in hydrogen chloride (Cl) 103.0; formed C-Cl in CC(C)(C=CP)CCl 85.9, H-H in hydrogen ([H][H]) 104.1; ΔH 205.7 - 190.0 = 15.7 kcal/mol